Electron affinities of radicals, calculated (isolated molecules, 298.15 K, ±1.8 kJ/mol):

radical: anion | electron affinity (kJ/mol)
N#C[CH]C=[N+]=[N-]: N#C[CH-]C=[N+]=[N-] | 133.4
[N-]=[N+]=CB([O])O: [N-]=[N+]=CB([O-])O | 326.2
[N-]=[N+]=CC([O])=O: [N-]=[N+]=CC(=O)[O-] | 360.3